# Computed reaction enthalpies from bond strengths (isolated molecules, 298.15 K, bond dissociation enthalpies in kJ/mol, machine-learned potential, ±2 kJ/mol)

CC(N)C1CCC1 + ammonia, N → NCC(N)C1CCC1 + hydrogen, [H][H]; broken C-H in CC(N)C1CCC1 427.0, N-H in ammonia, N 448.6; formed C-N in NCC(N)C1CCC1 363.1, H-H in hydrogen, [H][H] 435.4; ΔH 875.6 - 798.5 = 77.1 kJ/mol

COC(=O)CNCO + methane, C → methanol, CO + CNCC(=O)OC; broken O-C in COC(=O)CNCO 381.0, C-H in methane, C 438.0; formed O-C in methanol, CO 384.1, C-H in CNCC(=O)OC 388.8; ΔH 819.0 - 772.9 = 46.1 kJ/mol

OB(O)C1C=CCC=C1 + bromine, BrBr → hydrogen bromide, Br + OB(O)C1C=CC(Br)C=C1; broken H-C in OB(O)C1C=CCC=C1 314.0, Br-Br in bromine, BrBr 192.5; formed H-Br in hydrogen bromide, Br 364.7, C-Br in OB(O)C1C=CC(Br)C=C1 209.1; ΔH 506.5 - 573.8 = -67.3 kJ/mol